Geometry, computed (isolated molecules, Å, at the energy minimum)

35
C11H22NP
H -0.291 -0.295 4.374
C -0.668 -0.391 3.354
H -1.318 -0.380 -1.946
N -1.972 0.677 0.828
H 1.370 -0.008 2.768
C -2.021 0.309 3.282
H -3.005 -0.899 1.800
C -1.058 -0.295 0.237
C 0.811 -0.029 -4.170
C -2.745 0.159 1.955
H 1.324 1.300 0.140
H 0.532 -1.480 1.056
H 2.340 -0.144 0.206
C -0.704 0.125 -1.201
C 1.326 0.212 0.022
H -0.245 0.226 -4.249
H 3.156 -1.037 -2.782
H -1.874 1.374 3.476
H 0.961 -1.212 -1.555
H -3.681 0.717 2.003
P 1.555 0.833 -2.726
H 0.245 1.262 2.320
H -0.794 -1.463 3.173
H 3.790 0.360 -1.887
H 3.757 0.391 -3.648
H 1.304 0.306 -5.082
H -2.610 0.984 0.107
H -2.672 -0.076 4.071
H -1.532 -1.287 0.224
C 0.794 -0.145 -1.365
H 0.912 -1.114 -4.092
C 0.304 -0.411 0.979
C 3.219 0.053 -2.763
H -0.877 1.202 -1.293
C 0.365 0.178 2.380
SMILES: CP(C)[C@H]1C[C@H]2CCCCN[C@H]2C1

35
C11H22NP
H -0.505 -3.112 -0.078
H -3.884 0.074 -1.994
C 2.417 3.093 1.466
H -3.451 -2.195 -2.407
C -0.411 -2.225 -0.710
H -0.018 2.319 -0.266
H 0.614 -2.234 -1.092
H -2.388 1.538 -1.040
C 3.367 0.636 2.387
C -2.839 -0.229 -1.913
H -3.157 -1.976 -0.693
H -0.936 -1.839 -2.769
H -0.886 1.597 1.100
H -1.471 -3.384 -2.170
C -0.600 -0.992 0.168
H 1.583 3.739 1.195
N -2.251 0.556 -0.834
C 0.610 -0.719 1.095
H -0.273 0.271 -1.562
H 1.816 0.707 -0.010
H 3.043 3.636 2.174
C -0.833 0.313 -0.611
H -1.493 -1.128 0.780
H 3.003 2.874 0.571
H -2.361 -0.018 -2.883
H 3.902 0.617 1.435
H 0.313 -0.799 2.143
C -2.771 -1.736 -1.686
H 3.170 -0.388 2.703
H 1.415 -1.438 0.934
C -1.376 -2.332 -1.898
H 4.002 1.103 3.139
C -0.206 1.387 0.269
P 1.784 1.561 2.262
C 1.067 0.721 0.790
SMILES: CP(C)[C@H]1C[C@@H]2CCCCN[C@H]2C1